## Bond strengths, calculated (isolated molecules, 298.15 K, some bonds left out, from a machine-learned potential, ±0.6 kcal/mol)

### C#Cc1c[nH]c2cc(CC)ccc12

bond: radicals formed | bond dissociation enthalpy (kcal/mol)
- C-C: C#Cc1c[nH]c2cc([CH2])ccc12 + [CH3] (methyl radical) | 76.8
- C-H: C#Cc1c[nH]c2cc([CH]C)ccc12 + [H] (hydrogen atom) | 86.6
- N-H: C#CC1=C[N]c2cc(CC)ccc21 + [H] (hydrogen atom) | 88.0
- C-H: C#Cc1c[nH]c2cc(C[CH2])ccc12 + [H] (hydrogen atom) | 101.5
- C-C: C#Cc1c[nH]c2c[c]ccc12 + [CH2]C (ethyl radical) | 102.3
- C-H: C#Cc1c[nH]c2cc(CC)[c]cc12 + [H] (hydrogen atom) | 112.9
- C-H: C#Cc1c[nH]c2[c]c(CC)ccc12 + [H] (hydrogen atom) | 113.6
- C-H: C#Cc1c[nH]c2cc(CC)c[c]c12 + [H] (hydrogen atom) | 113.9
- C-H: C#Cc1[c][nH]c2cc(CC)ccc12 + [H] (hydrogen atom) | 120.1
- C-H: [C]#Cc1c[nH]c2cc(CC)ccc12 + [H] (hydrogen atom) | 124.0
- C-C: [C]#C + CCc1ccc2[c]c[nH]c2c1 | 148.3

### COC1CC2CCCCCC2N1Cc1c(O)n[nH]c1P(C)C

- C-P: COC1CC2CCCCCC2N1Cc1c(O)n[nH]c1[P]C + [CH3] (methyl radical) | 72.1
- C-N: COC1CC2CCCCCC2[N]1 + [CH2]c1c(O)n[nH]c1P(C)C | 76.9
- C-O: [CH3] (methyl radical) + CP(C)c1[nH]nc(O)c1CN1C([O])CC2CCCCCC21 | 83.3
- C-O: C[O] (methoxy radical) + CP(C)c1[nH]nc(O)c1CN1[CH]CC2CCCCCC21 | 85.0
- O-H: COC1CC2CCCCCC2N1Cc1c([O])n[nH]c1P(C)C + [H] (hydrogen atom) | 89.1
- C-H: COC1CC2CCCCCC2N1[CH]c1c(O)n[nH]c1P(C)C + [H] (hydrogen atom) | 90.1
- C-H: COC1CC2CCCCC[C]2N1Cc1c(O)n[nH]c1P(C)C + [H] (hydrogen atom) | 90.8
- C-H: CO[C]1CC2CCCCCC2N1Cc1c(O)n[nH]c1P(C)C + [H] (hydrogen atom) | 94.7
- C-H: COC1C[C]2CCCCCC2N1Cc1c(O)n[nH]c1P(C)C + [H] (hydrogen atom) | 95.2
- C-P: COC1CC2CCCCCC2N1Cc1[c][nH]nc1O + C[P]C | 96.2
- N-H: COC1CC2CCCCCC2N1CC1=C(P(C)C)[N]N=C1O + [H] (hydrogen atom) | 96.7
- C-H: COC1CC2CCC[CH]CC2N1Cc1c(O)n[nH]c1P(C)C + [H] (hydrogen atom) | 97.5
- C-H: COC1CC2CCCC[CH]C2N1Cc1c(O)n[nH]c1P(C)C + [H] (hydrogen atom) | 97.8
- C-H: [CH2]OC1CC2CCCCCC2N1Cc1c(O)n[nH]c1P(C)C + [H] (hydrogen atom) | 98.0
- C-H: COC1CC2CC[CH]CCC2N1Cc1c(O)n[nH]c1P(C)C + [H] (hydrogen atom) | 98.7
- C-H: COC1[CH]C2CCCCCC2N1Cc1c(O)n[nH]c1P(C)C + [H] (hydrogen atom) | 99.3
- C-H: [CH2]P(C)c1[nH]nc(O)c1CN1C(OC)CC2CCCCCC21 + [H] (hydrogen atom) | 99.5
- C-H: COC1CC2C[CH]CCCC2N1Cc1c(O)n[nH]c1P(C)C + [H] (hydrogen atom) | 99.8
- C-H: COC1CC2[CH]CCCCC2N1Cc1c(O)n[nH]c1P(C)C + [H] (hydrogen atom) | 100.1
- C-C: [CH2]N1C(OC)CC2CCCCCC21 + CP(C)c1[c]c(O)n[nH]1 | 108.6
- C-O: COC1CC2CCCCCC2N1Cc1[c]n[nH]c1P(C)C + [OH] (hydroxyl radical) | 119.9

### CN(C)c1cccc(-c2ccc(C#N)cc2)c1

- C-N: [CH3] (methyl radical) + C[N]c1cccc(-c2ccc(C#N)cc2)c1 | 70.5
- C-H: [CH2]N(C)c1cccc(-c2ccc(C#N)cc2)c1 + [H] (hydrogen atom) | 90.2
- C-N: C[N]C + N#Cc1ccc(-c2c[c]ccc2)cc1 | 95.1
- C-H: CN(C)c1[c]c(-c2ccc(C#N)cc2)ccc1 + [H] (hydrogen atom) | 111.2
- C-H: CN(C)c1[c]ccc(-c2ccc(C#N)cc2)c1 + [H] (hydrogen atom) | 111.6
- C-H: CN(C)c1c[c]cc(-c2ccc(C#N)cc2)c1 + [H] (hydrogen atom) | 112.4
- C-H: CN(C)c1cccc(-c2[c]cc(C#N)cc2)c1 + [H] (hydrogen atom) | 113.0
- C-H: CN(C)c1cc[c]c(-c2ccc(C#N)cc2)c1 + [H] (hydrogen atom) | 113.7
- C-H: CN(C)c1cccc(-c2c[c]c(C#N)cc2)c1 + [H] (hydrogen atom) | 114.2
- C-C: CN(C)c1c[c]ccc1 + N#Cc1cc[c]cc1 | 118.8
- C-C: CN(C)c1cccc(-c2cc[c]cc2)c1 + [C]#N | 134.5

### CP(C)CNC(=O)CC(N)=O

- C-P: C[P]C + [CH2]NC(=O)CC(N)=O | 66.4
- C-P: [CH3] (methyl radical) + C[P]CNC(=O)CC(N)=O | 75.8
- C-C: [CH2]C(=O)NCP(C)C + N[C]=O | 86.9
- C-C: CP(C)CN[C]=O + [CH2]C(N)=O | 87.4
- C-H: CP(C)[CH]NC(=O)CC(N)=O + [H] (hydrogen atom) | 90.9
- C-H: CP(C)CNC(=O)[CH]C(N)=O + [H] (hydrogen atom) | 92.9
- C-N: [CH2]P(C)C + [NH]C(=O)CC(N)=O | 93.3
- C-H: [CH2]P(C)CNC(=O)CC(N)=O + [H] (hydrogen atom) | 98.4
- C-N: CP(C)C[NH] + NC(=O)C[C]=O | 98.6
- C-N: CP(C)CNC(=O)C[C]=O + [NH2] (amino radical) | 101.7
- N-H: CP(C)C[N]C(=O)CC(N)=O + [H] (hydrogen atom) | 104.7
- N-H: CP(C)CNC(=O)CC([NH])=O + [H] (hydrogen atom) | 114.7

### CC(=O)OC1CCCC(C(=O)O)N1

- C-C: CC(=O)OC1CCC[CH]N1 + O=[C]O | 84.1
- C-O: CC([O])=O + O=C(O)C1CCC[CH]N1 | 88.0
- C-C: [CH3] (methyl radical) + O=[C]OC1CCCC(C(=O)O)N1 | 92.6
- C-H: CC(=O)O[C]1CCCC(C(=O)O)N1 + [H] (hydrogen atom) | 96.0
- N-H: CC(=O)OC1CCCC(C(=O)O)[N]1 + [H] (hydrogen atom) | 97.2
- C-H: [CH2]C(=O)OC1CCCC(C(=O)O)N1 + [H] (hydrogen atom) | 98.7
- C-H: CC(=O)OC1CC[CH]C(C(=O)O)N1 + [H] (hydrogen atom) | 99.8
- C-H: CC(=O)OC1C[CH]CC(C(=O)O)N1 + [H] (hydrogen atom) | 99.9
- C-O: C[C]=O (acetyl radical) + [O]C1CCCC(C(=O)O)N1 | 100.5
- C-H: CC(=O)OC1[CH]CCC(C(=O)O)N1 + [H] (hydrogen atom) | 100.6
- C-O: CC(=O)OC1CCCC([C]=O)N1 + [OH] (hydroxyl radical) | 108.3

### CC(=O)C1CC(C(F)(F)F)OC1=O

- C-C: C[C]=O (acetyl radical) + O=C1[CH]CC(C(F)(F)F)O1 | 78.5
- C-C: [CH3] (methyl radical) + O=[C]C1CC(C(F)(F)F)OC1=O | 89.1
- C-H: CC(=O)[C]1CC(C(F)(F)F)OC1=O + [H] (hydrogen atom) | 90.0
- C-C: CC(=O)C1C[CH]OC1=O + F[C](F)F | 96.0
- C-H: [CH2]C(=O)C1CC(C(F)(F)F)OC1=O + [H] (hydrogen atom) | 96.4
- C-H: CC(=O)C1C[C](C(F)(F)F)OC1=O + [H] (hydrogen atom) | 99.4
- C-H: CC(=O)C1[CH]C(C(F)(F)F)OC1=O + [H] (hydrogen atom) | 101.1
- C-F: CC(=O)C1CC([C](F)F)OC1=O + [F] (fluorine atom) | 126.9

### N#CC1CCN(C=O)C1

- C-H: N#C[C]1CCN(C=O)C1 + [H] (hydrogen atom) | 90.3
- C-N: N#CC1CC[N]C1 + [CH]=O (formyl radical) | 90.5
- C-H: N#CC1C[CH]N(C=O)C1 + [H] (hydrogen atom) | 91.6
- C-H: N#CC1[CH]N(C=O)CC1 + [H] (hydrogen atom) | 92.2
- C-H: N#CC1CCN([C]=O)C1 + [H] (hydrogen atom) | 94.1
- C-H: N#CC1[CH]CN(C=O)C1 + [H] (hydrogen atom) | 99.9
- C-C: [C]#N + O=CN1C[CH]CC1 | 117.3

### CC(=O)OCC(=O)NCC(C)(C)C

- C-C: [CH2]NC(=O)COC(C)=O + C[C](C)C (tert-butyl radical) | 81.6
- C-O: CC([O])=O + [CH2]C(=O)NCC(C)(C)C | 84.7
- C-C: [CH2]OC(C)=O + CC(C)(C)CN[C]=O | 86.5
- C-C: C[C](C)CNC(=O)COC(C)=O + [CH3] (methyl radical) | 88.4
- C-H: CC(=O)O[CH]C(=O)NCC(C)(C)C + [H] (hydrogen atom) | 93.1
- C-H: CC(=O)OCC(=O)N[CH]C(C)(C)C + [H] (hydrogen atom) | 94.1
- C-C: [CH3] (methyl radical) + CC(C)(C)CNC(=O)CO[C]=O | 94.9
- C-O: C[C]=O (acetyl radical) + CC(C)(C)CNC(=O)C[O] | 97.8
- C-N: CC(=O)OC[C]=O + CC(C)(C)C[NH] | 98.4
- C-H: [CH2]C(=O)OCC(=O)NCC(C)(C)C + [H] (hydrogen atom) | 98.6
- C-N: CC(=O)OCC([NH])=O + [CH2]C(C)(C)C | 99.0
- C-H: [CH2]C(C)(C)CNC(=O)COC(C)=O + [H] (hydrogen atom) | 102.4
- N-H: CC(=O)OCC(=O)[N]CC(C)(C)C + [H] (hydrogen atom) | 107.8